## Proton affinities, calculated (gas phase, 298.15 K, ±0.02 eV)

### N#CN1CC(C=O)CC1=O

| ion formed | atom | proton affinity (eV) |
| --- | --- | --- |
| [NH+]#CN1CC(C=O)CC1=O | N | 8.498 |
| N#CN1CC(C=O)CC1=[OH+] | O | 8.347 |
| N#CN1CC(C=[OH+])CC1=O | O | 7.465 |

### N#CN1CC(CN)CC1=O

| ion formed | atom | proton affinity (eV) |
| --- | --- | --- |
| N#CN1CC(C[NH3+])CC1=O | N | 8.955 |
| [NH+]#CN1CC(CN)CC1=O | N | 8.736 |
| N#CN1CC(CN)CC1=[OH+] | O | 8.693 |

### N#CN1CC(F)CC1=O

| ion formed | atom | proton affinity (eV) |
| --- | --- | --- |
| [NH+]#CN1CC(F)CC1=O | N | 8.395 |
| N#CN1CC(F)CC1=[OH+] | O | 8.235 |

### N#CN1CC(S)CC1=O

| ion formed | atom | proton affinity (eV) |
| --- | --- | --- |
| [NH+]#CN1CC(S)CC1=O | N | 8.486 |
| N#CN1CC(S)CC1=[OH+] | O | 8.331 |
| N#CN1CC([SH2+])CC1=O | S | 7.548 |

### N#CN1CC([N+](=O)[O-])CC1=O

| ion formed | atom | proton affinity (eV) |
| --- | --- | --- |
| [NH+]#CN1CC([N+](=O)[O-])CC1=O | N | 8.288 |
| N#CN1CC([N+](=O)[O-])CC1=[OH+] | O | 8.095 |

### N#CN1CCCC1=O

| ion formed | atom | proton affinity (eV) |
| --- | --- | --- |
| [NH+]#CN1CCCC1=O | N | 8.532 |
| N#CN1CCCC1=[OH+] | O | 8.432 |

### NC(=O)C1CC(=O)N(C(=O)O)C1

| ion formed | atom | proton affinity (eV) |
| --- | --- | --- |
| NC(=O)C1CC(=[OH+])N(C(=O)O)C1 | O | 9.078 |
| NC(=O)C1CC(=O)N(C(O)=[OH+])C1 | O | 8.988 |
| NC(=[OH+])C1CC(=O)N(C(=O)O)C1 | O | 8.743 |

### NC(=O)C1CC(=O)N(C(N)=O)C1

| ion formed | atom | proton affinity (eV) |
| --- | --- | --- |
| NC(=O)C1CC(=O)N(C(N)=[OH+])C1 | O | 9.331 |
| NC(=O)C1CC(=[OH+])N(C(N)=O)C1 | O | 9.229 |
| NC(=O)N1CC(C(N)=[OH+])CC1=O | O | 8.864 |